## Calculated heats of reaction (isolated molecules, 298.15 K, ±0.7 kcal/mol)

| reaction | heat of reaction (kcal/mol) | ΔG (kcal/mol) | log10 K |
| --- | --- | --- | --- |
| COC(=O)CO[N+](=O)[O-] + ClCl ⇌ O=C(CO[N+](=O)[O-])OCCl + Cl | -27.4 | -26.6 | 19.5 |
| COC(=O)CO[N+](=O)[O-] + O ⇌ CO + O=C(O)CO[N+](=O)[O-] | 5.5 | 4.3 | -3.1 |
| COC(=O)CO[N+](=O)[O-] + C ⇌ COC(C)=O + CO[N+](=O)[O-] | 0.6 | -2.3 | 1.7 |
| COC(=O)CO[N+](=O)[O-] + C ⇌ CCO[N+](=O)[O-] + COC=O | 4.7 | 2.4 | -1.8 |
| CC(=O)NCC(C#N)c1ccc(C)cc1 + C ⇌ CCNC(C)=O + Cc1ccc(CC#N)cc1 | 6.6 | 3.5 | -2.5 |
| CC(=O)NCC(C#N)c1ccc(C)cc1 + O ⇌ CC(=O)NCC(C(N)=O)c1ccc(C)cc1 | -19.6 | -8.1 | 5.9 |
| CC(=O)NCC(C#N)c1ccc(C)cc1 + ClCl ⇌ CC(=O)NCC(Cl)(C#N)c1ccc(C)cc1 + Cl | -23.6 | -22.5 | 16.5 |
| CC(=O)NCC(C#N)c1ccc(C)cc1 + ClCl ⇌ CC(=O)NCC(C#N)c1ccc(C)c(Cl)c1 + Cl | -29.8 | -28.5 | 20.9 |
| COC(=O)CC(=O)Br + ClCl ⇌ O=C(Br)CC(=O)OCCl + Cl | -27.5 | -26.8 | 19.6 |
| COC(=O)CC(=O)Br + ClCl ⇌ COC(=O)C(Cl)C(=O)Br + Cl | -21.4 | -20.7 | 15.2 |
| COC(=O)CC(=O)Br + C ⇌ CCC(=O)OC + O=CBr | 6.8 | 4.6 | -3.4 |
| COC(=O)CC(=O)Br + Cl ⇌ COC(=O)CC(=O)Cl + Br | 0.9 | 0.7 | -0.5 |
| C=CC(OC(=O)CB(O)O)Oc1ccccc1 + ClCl ⇌ C=CC(Cl)(OC(=O)CB(O)O)Oc1ccccc1 + Cl | -25.0 | -24.2 | 17.8 |
| C=CC(OC(=O)CB(O)O)Oc1ccccc1 + C ⇌ C=C + CC(OC(=O)CB(O)O)Oc1ccccc1 | 0.8 | -0.2 | 0.2 |
| C=CC(OC(=O)CB(O)O)Oc1ccccc1 + BrBr ⇌ O=C(CB(O)O)OC(Oc1ccccc1)C(Br)CBr | -29.7 | -17.4 | 12.8 |
| C=CC(OC(=O)CB(O)O)Oc1ccccc1 + O ⇌ O=C(CB(O)O)OC(CCO)Oc1ccccc1 | -10.8 | 0.2 | -0.1 |